A distorted molecule, calculated positions (Å) and forces (meV/Å, ±9). Atoms in the order of the SMILES, hydrogens last

**[N-]=[N+]=Cc1ccc(S)o1**

Energy above the relaxed shape: 5770 meV

atom x y z Fx Fy Fz
N1 1.754 -3.174 0.832 -1042 2845 -3521
N2 1.516 -2.391 -0.039 856 -393 1650
C3 1.296 -1.284 -0.849 1350 -3487 1452
C4 0.415 -0.269 -0.318 3793 720 -12274
C5 -0.027 0.758 -1.369 -3029 -1808 11699
C6 -0.982 1.440 -0.400 5662 -7812 1131
C7 -0.886 0.680 0.823 -14497 17827 438
S8 -2.151 0.935 2.212 4688 52 503
O9 -0.265 -0.241 0.711 8905 -15167 3372
H10 1.780 -1.346 -1.907 -1306 356 2402
H11 0.083 1.150 -2.264 1424 910 -4189
H12 -1.438 2.228 -0.621 -3995 6383 -1192
H13 -0.929 1.181 3.139 -2810 -427 -1473